Conformers (calculated, isolated molecules, atoms numbered as in the SMILES, hydrogens last, machine-learned potential, ±0.4 kJ/mol):

CP(C)c1cc(Cc2ccccc2)n[nH]1

| conformer | shape | energy above the lowest (kJ/mol) |
| --- | --- | --- |
| 1 | C1-P2-C4-C5 -51°; C5-C6-C7-C8 70°; C6-C7-C8-C9 -124° | 0.00 |
| 2 | C1-P2-C4-C5 -52°; C5-C6-C7-C8 52°; C6-C7-C8-C9 -114° | 0.11 |
| 3 | C1-P2-C4-C5 -42°; C5-C6-C7-C8 59°; C6-C7-C8-C9 -113° | 0.23 |
| 4 | C1-P2-C4-C5 -49°; C5-C6-C7-C8 78°; C6-C7-C8-C9 -122° | 0.24 |
| 5 | C1-P2-C4-C5 -48°; C5-C6-C7-C8 -64°; C6-C7-C8-C9 -72° | 0.35 |

CO[C@H](N)C(=O)N1CC[C@H](N(C)C)[C@@H](Br)C1

| conformer | shape | energy above the lowest (kJ/mol) |
| --- | --- | --- |
| 1 | C1-O2-C3-N4 57°; O2-C3-N4-H21 110°; O2-C3-C5-O6 121°; C3-C5-N7-C8 -2°; C9-C10-N11-C12 167°; hydrogen bond N4-H···O6 2.07 Å | 0.00 |
| 2 | C1-O2-C3-N4 -174°; O2-C3-N4-H21 -60°; O2-C3-C5-O6 24°; C3-C5-N7-C8 -21°; C9-C10-N11-C12 -82° | 5.81 |
| 3 | C1-O2-C3-N4 -170°; O2-C3-N4-H21 -63°; O2-C3-C5-O6 15°; C3-C5-N7-C8 175°; C9-C10-N11-C12 -82° | 9.27 |
| 4 | C1-O2-C3-N4 -169°; O2-C3-N4-H21 -70°; O2-C3-C5-O6 13°; C3-C5-N7-C8 171°; C9-C10-N11-C12 168° | 12.55 |
| 5 | C1-O2-C3-N4 -174°; O2-C3-N4-H21 55°; O2-C3-C5-O6 26°; C3-C5-N7-C8 -2°; C9-C10-N11-C12 166° | 16.43 |

CO[C@H](N)C(=O)N1CC[C@@H](N(C)C)[C@H](Br)C1

| conformer | shape | energy above the lowest (kJ/mol) |
| --- | --- | --- |
| 1 | C1-O2-C3-N4 56°; O2-C3-N4-H21 112°; O2-C3-C5-O6 116°; C3-C5-N7-C8 6°; C9-C10-N11-C12 -72°; hydrogen bond N4-H···O6 2.09 Å | 0.00 |
| 2 | C1-O2-C3-N4 -174°; O2-C3-N4-H21 -59°; O2-C3-C5-O6 22°; C3-C5-N7-C8 -172°; C9-C10-N11-C12 -145° | 4.27 |
| 3 | C1-O2-C3-N4 -167°; O2-C3-N4-H21 -61°; O2-C3-C5-O6 -122°; C3-C5-N7-C8 -176°; C9-C10-N11-C12 60° | 8.77 |
| 4 | C1-O2-C3-N4 -170°; O2-C3-N4-H21 -64°; O2-C3-C5-O6 15°; C3-C5-N7-C8 0°; C9-C10-N11-C12 -69° | 9.73 |
| 5 | C1-O2-C3-N4 -171°; O2-C3-N4-H21 -64°; O2-C3-C5-O6 16°; C3-C5-N7-C8 -2°; C9-C10-N11-C12 -143° | 10.65 |